Computed bond dissociation enthalpy by substituent (isolated molecules, 298.15 K, ±0.5 kcal/mol)

{"substituent": "bromo", "molecule": "NC(CBr)CCc1ccccc1", "product": "NC([CH]Cc1ccccc1)CBr + [H]", "bond_dissociation_enthalpy_kcal_per_mol": 98.5}
{"substituent": "acetamido", "molecule": "CC(=O)NCC(N)CCc1ccccc1", "product": "CC(=O)NCC(N)[CH]Cc1ccccc1 + [H]", "bond_dissociation_enthalpy_kcal_per_mol": 98.8}
{"substituent": "methylthio", "molecule": "CSCC(N)CCc1ccccc1", "product": "CSCC(N)[CH]Cc1ccccc1 + [H]", "bond_dissociation_enthalpy_kcal_per_mol": 98.9}
{"substituent": "formyl", "molecule": "NC(CC=O)CCc1ccccc1", "product": "NC([CH]Cc1ccccc1)CC=O + [H]", "bond_dissociation_enthalpy_kcal_per_mol": 99.0}
{"substituent": "isopropyl", "molecule": "CC(C)CC(N)CCc1ccccc1", "product": "CC(C)CC(N)[CH]Cc1ccccc1 + [H]", "bond_dissociation_enthalpy_kcal_per_mol": 99.1}
{"substituent": "carbamoyl", "molecule": "NC(=O)CC(N)CCc1ccccc1", "product": "NC(=O)CC(N)[CH]Cc1ccccc1 + [H]", "bond_dissociation_enthalpy_kcal_per_mol": 99.2}
{"substituent": "chloro", "molecule": "NC(CCl)CCc1ccccc1", "product": "NC([CH]Cc1ccccc1)CCl + [H]", "bond_dissociation_enthalpy_kcal_per_mol": 99.3}
{"substituent": "hydroxy", "molecule": "NC(CO)CCc1ccccc1", "product": "NC([CH]Cc1ccccc1)CO + [H]", "bond_dissociation_enthalpy_kcal_per_mol": 99.4}
{"substituent": "fluoro", "molecule": "NC(CF)CCc1ccccc1", "product": "NC([CH]Cc1ccccc1)CF + [H]", "bond_dissociation_enthalpy_kcal_per_mol": 99.5}
{"substituent": "nitro", "molecule": "NC(CCc1ccccc1)C[N+](=O)[O-]", "product": "NC([CH]Cc1ccccc1)C[N+](=O)[O-] + [H]", "bond_dissociation_enthalpy_kcal_per_mol": 99.6}
{"substituent": "acetoxy", "molecule": "CC(=O)OCC(N)CCc1ccccc1", "product": "CC(=O)OCC(N)[CH]Cc1ccccc1 + [H]", "bond_dissociation_enthalpy_kcal_per_mol": 99.7}
{"substituent": "methyl", "molecule": "CCC(N)CCc1ccccc1", "product": "CCC(N)[CH]Cc1ccccc1 + [H]", "bond_dissociation_enthalpy_kcal_per_mol": 99.7}
{"substituent": "H", "molecule": "CC(N)CCc1ccccc1", "product": "CC(N)[CH]Cc1ccccc1 + [H]", "bond_dissociation_enthalpy_kcal_per_mol": 99.8}
{"substituent": "ethynyl", "molecule": "C#CCC(N)CCc1ccccc1", "product": "C#CCC(N)[CH]Cc1ccccc1 + [H]", "bond_dissociation_enthalpy_kcal_per_mol": 99.8}
{"substituent": "ethyl", "molecule": "CCCC(N)CCc1ccccc1", "product": "CCCC(N)[CH]Cc1ccccc1 + [H]", "bond_dissociation_enthalpy_kcal_per_mol": 99.8}
{"substituent": "dimethylamino", "molecule": "CN(C)CC(N)CCc1ccccc1", "product": "CN(C)CC(N)[CH]Cc1ccccc1 + [H]", "bond_dissociation_enthalpy_kcal_per_mol": 99.8}
{"substituent": "tert-butyl", "molecule": "CC(C)(C)CC(N)CCc1ccccc1", "product": "CC(C)(C)CC(N)[CH]Cc1ccccc1 + [H]", "bond_dissociation_enthalpy_kcal_per_mol": 99.9}
{"substituent": "amino", "molecule": "NCC(N)CCc1ccccc1", "product": "NCC(N)[CH]Cc1ccccc1 + [H]", "bond_dissociation_enthalpy_kcal_per_mol": 100.0}
{"substituent": "methoxycarbonyl", "molecule": "COC(=O)CC(N)CCc1ccccc1", "product": "COC(=O)CC(N)[CH]Cc1ccccc1 + [H]", "bond_dissociation_enthalpy_kcal_per_mol": 100.1}
{"substituent": "methylsulfonyl", "molecule": "CS(=O)(=O)CC(N)CCc1ccccc1", "product": "CS(=O)(=O)CC(N)[CH]Cc1ccccc1 + [H]", "bond_dissociation_enthalpy_kcal_per_mol": 100.3}

{"substituent": "phenyl", "molecule": "NC(C(=O)NCc1ccccc1)C1CC1", "product": "[NH]C(C(=O)NCc1ccccc1)C1CC1 + [H]", "bond_dissociation_enthalpy_kcal_per_mol": 99.5}
{"substituent": "phenoxy", "molecule": "NC(C(=O)NCOc1ccccc1)C1CC1", "product": "[NH]C(C(=O)NCOc1ccccc1)C1CC1 + [H]", "bond_dissociation_enthalpy_kcal_per_mol": 99.7}
{"substituent": "dimethylamino", "molecule": "CN(C)CNC(=O)C(N)C1CC1", "product": "CN(C)CNC(=O)C([NH])C1CC1 + [H]", "bond_dissociation_enthalpy_kcal_per_mol": 100.1}
{"substituent": "cyclopropyl", "molecule": "NC(C(=O)NCC1CC1)C1CC1", "product": "[NH]C(C(=O)NCC1CC1)C1CC1 + [H]", "bond_dissociation_enthalpy_kcal_per_mol": 100.2}
{"substituent": "isopropyl", "molecule": "CC(C)CNC(=O)C(N)C1CC1", "product": "CC(C)CNC(=O)C([NH])C1CC1 + [H]", "bond_dissociation_enthalpy_kcal_per_mol": 100.9}
{"substituent": "nitro", "molecule": "NC(C(=O)NC[N+](=O)[O-])C1CC1", "product": "[NH]C(C(=O)NC[N+](=O)[O-])C1CC1 + [H]", "bond_dissociation_enthalpy_kcal_per_mol": 101.0}
{"substituent": "methyl", "molecule": "CCNC(=O)C(N)C1CC1", "product": "CCNC(=O)C([NH])C1CC1 + [H]", "bond_dissociation_enthalpy_kcal_per_mol": 101.0}
{"substituent": "vinyl", "molecule": "C=CCNC(=O)C(N)C1CC1", "product": "C=CCNC(=O)C([NH])C1CC1 + [H]", "bond_dissociation_enthalpy_kcal_per_mol": 101.0}
{"substituent": "allyl", "molecule": "C=CCCNC(=O)C(N)C1CC1", "product": "C=CCCNC(=O)C([NH])C1CC1 + [H]", "bond_dissociation_enthalpy_kcal_per_mol": 101.1}
{"substituent": "methylthio", "molecule": "CSCNC(=O)C(N)C1CC1", "product": "CSCNC(=O)C([NH])C1CC1 + [H]", "bond_dissociation_enthalpy_kcal_per_mol": 101.2}
{"substituent": "hydroxy", "molecule": "NC(C(=O)NCO)C1CC1", "product": "[NH]C(C(=O)NCO)C1CC1 + [H]", "bond_dissociation_enthalpy_kcal_per_mol": 101.2}
{"substituent": "acetyl", "molecule": "CC(=O)CNC(=O)C(N)C1CC1", "product": "CC(=O)CNC(=O)C([NH])C1CC1 + [H]", "bond_dissociation_enthalpy_kcal_per_mol": 101.2}
{"substituent": "trifluoromethyl", "molecule": "NC(C(=O)NCC(F)(F)F)C1CC1", "product": "[NH]C(C(=O)NCC(F)(F)F)C1CC1 + [H]", "bond_dissociation_enthalpy_kcal_per_mol": 101.3}
{"substituent": "acetoxy", "molecule": "CC(=O)OCNC(=O)C(N)C1CC1", "product": "CC(=O)OCNC(=O)C([NH])C1CC1 + [H]", "bond_dissociation_enthalpy_kcal_per_mol": 101.3}
{"substituent": "cyano", "molecule": "N#CCNC(=O)C(N)C1CC1", "product": "N#CCNC(=O)C([NH])C1CC1 + [H]", "bond_dissociation_enthalpy_kcal_per_mol": 101.4}
{"substituent": "carboxy", "molecule": "NC(C(=O)NCC(=O)O)C1CC1", "product": "[NH]C(C(=O)NCC(=O)O)C1CC1 + [H]", "bond_dissociation_enthalpy_kcal_per_mol": 101.4}
{"substituent": "chloro", "molecule": "NC(C(=O)NCCl)C1CC1", "product": "[NH]C(C(=O)NCCl)C1CC1 + [H]", "bond_dissociation_enthalpy_kcal_per_mol": 101.4}
{"substituent": "bromo", "molecule": "NC(C(=O)NCBr)C1CC1", "product": "[NH]C(C(=O)NCBr)C1CC1 + [H]", "bond_dissociation_enthalpy_kcal_per_mol": 101.4}
{"substituent": "mercapto", "molecule": "NC(C(=O)NCS)C1CC1", "product": "[NH]C(C(=O)NCS)C1CC1 + [H]", "bond_dissociation_enthalpy_kcal_per_mol": 101.8}
{"substituent": "hydroxymethyl", "molecule": "NC(C(=O)NCCO)C1CC1", "product": "[NH]C(C(=O)NCCO)C1CC1 + [H]", "bond_dissociation_enthalpy_kcal_per_mol": 103.4}

{"substituent": "4-aminophenyl", "molecule": "C=COC(=O)Cc1ccc(N)cc1", "product": "[CH]=C + Nc1ccc(CC([O])=O)cc1", "bond_dissociation_enthalpy_kcal_per_mol": 99.9}
{"substituent": "dimethylphosphino", "molecule": "C=COC(=O)CP(C)C", "product": "[CH]=C + CP(C)CC([O])=O", "bond_dissociation_enthalpy_kcal_per_mol": 100.2}
{"substituent": "H", "molecule": "C=COC(C)=O (vinyl acetate)", "product": "[CH]=C + CC([O])=O", "bond_dissociation_enthalpy_kcal_per_mol": 100.3}
{"substituent": "isopropenyl", "molecule": "C=COC(=O)CC(=C)C", "product": "[CH]=C + C=C(C)CC([O])=O", "bond_dissociation_enthalpy_kcal_per_mol": 100.5}
{"substituent": "isopropyl", "molecule": "C=COC(=O)CC(C)C", "product": "[CH]=C + CC(C)CC([O])=O", "bond_dissociation_enthalpy_kcal_per_mol": 100.5}
{"substituent": "4-fluorophenyl", "molecule": "C=COC(=O)Cc1ccc(F)cc1", "product": "[CH]=C + [O]C(=O)Cc1ccc(F)cc1", "bond_dissociation_enthalpy_kcal_per_mol": 100.5}
{"substituent": "ethyl", "molecule": "C=COC(=O)CCC", "product": "[CH]=C + CCCC([O])=O", "bond_dissociation_enthalpy_kcal_per_mol": 100.6}
{"substituent": "4-chlorophenyl", "molecule": "C=COC(=O)Cc1ccc(Cl)cc1", "product": "[CH]=C + [O]C(=O)Cc1ccc(Cl)cc1", "bond_dissociation_enthalpy_kcal_per_mol": 100.6}
{"substituent": "methyl", "molecule": "C=COC(=O)CC", "product": "[CH]=C + CCC([O])=O", "bond_dissociation_enthalpy_kcal_per_mol": 100.7}
{"substituent": "4-pyridyl", "molecule": "C=COC(=O)Cc1ccncc1", "product": "[CH]=C + [O]C(=O)Cc1ccncc1", "bond_dissociation_enthalpy_kcal_per_mol": 100.8}
{"substituent": "bromo", "molecule": "C=COC(=O)CBr", "product": "[CH]=C + [O]C(=O)CBr", "bond_dissociation_enthalpy_kcal_per_mol": 100.8}
{"substituent": "2-hydroxyethyl", "molecule": "C=COC(=O)CCCO", "product": "[CH]=C + [O]C(=O)CCCO", "bond_dissociation_enthalpy_kcal_per_mol": 101.1}
{"substituent": "propargyl", "molecule": "C#CCCC(=O)OC=C", "product": "C#CCCC([O])=O + [CH]=C", "bond_dissociation_enthalpy_kcal_per_mol": 101.5}
{"substituent": "methoxy", "molecule": "C=COC(=O)COC", "product": "[CH]=C + COCC([O])=O", "bond_dissociation_enthalpy_kcal_per_mol": 101.6}
{"substituent": "phenoxy", "molecule": "C=COC(=O)COc1ccccc1", "product": "[CH]=C + [O]C(=O)COc1ccccc1", "bond_dissociation_enthalpy_kcal_per_mol": 101.7}
{"substituent": "trifluoromethyl", "molecule": "C=COC(=O)CC(F)(F)F", "product": "[CH]=C + [O]C(=O)CC(F)(F)F", "bond_dissociation_enthalpy_kcal_per_mol": 102.2}
{"substituent": "cyano", "molecule": "C=COC(=O)CC#N", "product": "[CH]=C + N#CCC([O])=O", "bond_dissociation_enthalpy_kcal_per_mol": 102.3}
{"substituent": "acetoxy", "molecule": "C=COC(=O)COC(C)=O", "product": "[CH]=C + CC(=O)OCC([O])=O", "bond_dissociation_enthalpy_kcal_per_mol": 102.4}
{"substituent": "trifluoromethoxy", "molecule": "C=COC(=O)COC(F)(F)F", "product": "[CH]=C + [O]C(=O)COC(F)(F)F", "bond_dissociation_enthalpy_kcal_per_mol": 102.5}
{"substituent": "methylsulfonyl", "molecule": "C=COC(=O)CS(C)(=O)=O", "product": "[CH]=C + CS(=O)(=O)CC([O])=O", "bond_dissociation_enthalpy_kcal_per_mol": 102.9}